Bonds broken and formed, computed (isolated molecules, 298.15 K, bond dissociation enthalpies in kJ/mol, from a machine-learned potential, ±2 kJ/mol)

C#CCOC(=O)CCO + methane (C) → C#CCOC(C)=O + ethanol (CCO)
Broken: C-C in C#CCOC(=O)CCO 403.7, C-H in methane (C) 438.0
Formed: C-C in C#CCOC(C)=O 397.2, C-H in ethanol (CCO) 426.3
ΔH = 841.7 - 823.5 = 18.2 kJ/mol